Bond dissociation enthalpies (calculated, gas phase, 298.15 K, some bonds left out, ±2 kJ/mol)

**COC(=O)CCN=O**

{"bond": "C-N", "radicals_formed": "[CH2]CC(=O)OC + [N]=O", "bond_dissociation_enthalpy_kj_per_mol": 171}
{"bond": "C-C", "radicals_formed": "[CH2]C(=O)OC + [CH2]N=O", "bond_dissociation_enthalpy_kj_per_mol": 240}
{"bond": "C-H", "radicals_formed": "COC(=O)C[CH]N=O + [H]", "bond_dissociation_enthalpy_kj_per_mol": 296}
{"bond": "C-O", "radicals_formed": "[CH3] + [O]C(=O)CCN=O", "bond_dissociation_enthalpy_kj_per_mol": 372}
{"bond": "C-C", "radicals_formed": "CO[C]=O + [CH2]CN=O", "bond_dissociation_enthalpy_kj_per_mol": 390}
{"bond": "C-H", "radicals_formed": "COC(=O)[CH]CN=O + [H]", "bond_dissociation_enthalpy_kj_per_mol": 402}
{"bond": "C-H", "radicals_formed": "[CH2]OC(=O)CCN=O + [H]", "bond_dissociation_enthalpy_kj_per_mol": 417}
{"bond": "C-O", "radicals_formed": "C[O] + O=[C]CCN=O", "bond_dissociation_enthalpy_kj_per_mol": 425}

**COC(CN)N=O**

{"bond": "C-N", "radicals_formed": "CO[CH]CN + [N]=O", "bond_dissociation_enthalpy_kj_per_mol": 159}
{"bond": "C-C", "radicals_formed": "CO[CH]N=O + [CH2]N", "bond_dissociation_enthalpy_kj_per_mol": 228}
{"bond": "C-O", "radicals_formed": "C[O] + NC[CH]N=O", "bond_dissociation_enthalpy_kj_per_mol": 241}
{"bond": "C-H", "radicals_formed": "CO[C](CN)N=O + [H]", "bond_dissociation_enthalpy_kj_per_mol": 285}
{"bond": "C-H", "radicals_formed": "[CH2]OC(CN)N=O + [H]", "bond_dissociation_enthalpy_kj_per_mol": 409}
{"bond": "N-H", "radicals_formed": "COC(C[NH])N=O + [H]", "bond_dissociation_enthalpy_kj_per_mol": 424}

**COCC(C)N=O**

{"bond": "C-N", "radicals_formed": "C[CH]COC + [N]=O", "bond_dissociation_enthalpy_kj_per_mol": 170}
{"bond": "C-C", "radicals_formed": "[CH2]OC + C[CH]N=O", "bond_dissociation_enthalpy_kj_per_mol": 234}
{"bond": "C-C", "radicals_formed": "COC[CH]N=O + [CH3]", "bond_dissociation_enthalpy_kj_per_mol": 255}
{"bond": "C-H", "radicals_formed": "COC[C](C)N=O + [H]", "bond_dissociation_enthalpy_kj_per_mol": 285}
{"bond": "C-O", "radicals_formed": "[CH3] + CC(C[O])N=O", "bond_dissociation_enthalpy_kj_per_mol": 354}
{"bond": "C-H", "radicals_formed": "CO[CH]C(C)N=O + [H]", "bond_dissociation_enthalpy_kj_per_mol": 385}
{"bond": "C-H", "radicals_formed": "[CH2]OCC(C)N=O + [H]", "bond_dissociation_enthalpy_kj_per_mol": 405}
{"bond": "C-H", "radicals_formed": "[CH2]C(COC)N=O + [H]", "bond_dissociation_enthalpy_kj_per_mol": 419}

**COCC(CC#N)N=O**

{"bond": "C-N", "radicals_formed": "COC[CH]CC#N + [N]=O", "bond_dissociation_enthalpy_kj_per_mol": 162}
{"bond": "C-C", "radicals_formed": "COC[CH]N=O + [CH2]C#N", "bond_dissociation_enthalpy_kj_per_mol": 217}
{"bond": "C-C", "radicals_formed": "[CH2]OC + N#CC[CH]N=O", "bond_dissociation_enthalpy_kj_per_mol": 240}
{"bond": "C-H", "radicals_formed": "COC[C](CC#N)N=O + [H]", "bond_dissociation_enthalpy_kj_per_mol": 288}
{"bond": "C-O", "radicals_formed": "[CH3] + N#CCC(C[O])N=O", "bond_dissociation_enthalpy_kj_per_mol": 350}
{"bond": "C-H", "radicals_formed": "CO[CH]C(CC#N)N=O + [H]", "bond_dissociation_enthalpy_kj_per_mol": 382}
{"bond": "C-H", "radicals_formed": "COCC([CH]C#N)N=O + [H]", "bond_dissociation_enthalpy_kj_per_mol": 385}
{"bond": "C-H", "radicals_formed": "[CH2]OCC(CC#N)N=O + [H]", "bond_dissociation_enthalpy_kj_per_mol": 400}
{"bond": "C-C", "radicals_formed": "[CH2]C(COC)N=O + [C]#N", "bond_dissociation_enthalpy_kj_per_mol": 489}

**COCC(N=O)B(O)O**

{"bond": "C-N", "radicals_formed": "COC[CH]B(O)O + [N]=O", "bond_dissociation_enthalpy_kj_per_mol": 137}
{"bond": "C-C", "radicals_formed": "[CH2]OC + O=N[CH]B(O)O", "bond_dissociation_enthalpy_kj_per_mol": 216}
{"bond": "C-H", "radicals_formed": "COC[C](N=O)B(O)O + [H]", "bond_dissociation_enthalpy_kj_per_mol": 272}
{"bond": "C-B", "radicals_formed": "COC[CH]N=O + O[B]O", "bond_dissociation_enthalpy_kj_per_mol": 312}
{"bond": "C-O", "radicals_formed": "[CH3] + [O]CC(N=O)B(O)O", "bond_dissociation_enthalpy_kj_per_mol": 354}
{"bond": "C-O", "radicals_formed": "C[O] + [CH2]C(N=O)B(O)O", "bond_dissociation_enthalpy_kj_per_mol": 359}
{"bond": "C-H", "radicals_formed": "[CH2]OCC(N=O)B(O)O + [H]", "bond_dissociation_enthalpy_kj_per_mol": 404}
{"bond": "B-O", "radicals_formed": "COCC([B]O)N=O + [OH]", "bond_dissociation_enthalpy_kj_per_mol": 618}

**COCC(N=O)P(C)C**

{"bond": "C-N", "radicals_formed": "COC[CH]P(C)C + [N]=O", "bond_dissociation_enthalpy_kj_per_mol": 154}
{"bond": "C-P", "radicals_formed": "COC[CH]N=O + C[P]C", "bond_dissociation_enthalpy_kj_per_mol": 184}
{"bond": "C-C", "radicals_formed": "[CH2]OC + CP(C)[CH]N=O", "bond_dissociation_enthalpy_kj_per_mol": 229}
{"bond": "C-H", "radicals_formed": "COC[C](N=O)P(C)C + [H]", "bond_dissociation_enthalpy_kj_per_mol": 285}
{"bond": "C-P", "radicals_formed": "COCC(N=O)[P]C + [CH3]", "bond_dissociation_enthalpy_kj_per_mol": 311}
{"bond": "C-O", "radicals_formed": "C[O] + [CH2]C(N=O)P(C)C", "bond_dissociation_enthalpy_kj_per_mol": 351}
{"bond": "C-O", "radicals_formed": "[CH3] + CP(C)C(C[O])N=O", "bond_dissociation_enthalpy_kj_per_mol": 355}
{"bond": "C-H", "radicals_formed": "CO[CH]C(N=O)P(C)C + [H]", "bond_dissociation_enthalpy_kj_per_mol": 392}
{"bond": "C-H", "radicals_formed": "[CH2]OCC(N=O)P(C)C + [H]", "bond_dissociation_enthalpy_kj_per_mol": 405}
{"bond": "C-H", "radicals_formed": "[CH2]P(C)C(COC)N=O + [H]", "bond_dissociation_enthalpy_kj_per_mol": 408}